Conformers of C[C@@H](C#C[C@]1(Cl)CCOC1)Cc1cncc2nccnc12 (calculated, gas phase, atoms numbered as in the SMILES, hydrogens last, ±0.4 kJ/mol)

| conformer | shape | energy above the lowest (kJ/mol) |
| --- | --- | --- |
| 1 | C1-C2-C11-C12 180°; C2-C11-C12-C13 101° | 0.00 |
| 2 | C1-C2-C11-C12 179°; C2-C11-C12-C13 101° | 0.06 |
| 3 | C1-C2-C11-C12 178°; C2-C11-C12-C13 99° | 0.74 |
| 4 | C1-C2-C11-C12 -170°; C2-C11-C12-C13 109° | 1.49 |
| 5 | C1-C2-C11-C12 175°; C2-C11-C12-C13 100° | 1.61 |